Electron affinities of radicals (computed, gas phase, 298.15 K, ±0.6 kcal/mol)

radical: anion, electron affinity (kcal/mol)
- [O]C(C=NO)OB(O)c1cncs1: [O-]C(C=NO)OB(O)c1cncs1, 85.4
- [O]B(OC(O)C=NO)c1cncs1: [O-]B(OC(O)C=NO)c1cncs1, 99.9
- CC=C(c1ncnc(C([O])c2ncncn2)n1)N(C)C1CCNC1: CC=C(c1ncnc(C([O-])c2ncncn2)n1)N(C)C1CCNC1, 70.1
- N#C[CH]C=CC(=O)COc1ccccc1: N#C[CH-]C=CC(=O)COc1ccccc1, 65.9
- N#CCC=CC(=O)[CH]Oc1ccccc1: N#CCC=CC(=O)[CH-]Oc1ccccc1, 56.6